## Enthalpies of isomers, computed (gas phase, 298.15 K)

### C10H14N6O2S (±1.2 kJ/mol)

{"isomer": "O=C(Nc1cnncn1)N1CCC[C@@H](/C=N\\O)CS1", "enthalpy_above_the_lowest_of_these_kj_per_mol": 0}
{"isomer": "O=C(Nc1cnncn1)N1CCC[C@@H](/C=N/O)CS1", "enthalpy_above_the_lowest_of_these_kj_per_mol": 4}

### C12H22Si (±1 kJ/mol)

{"isomer": "C=C(C)[C@@H]1C=CCC[C@@H]1[Si](C)(C)C", "enthalpy_above_the_lowest_of_these_kj_per_mol": 7}
{"isomer": "C=C(C)[C@@H]1C=CCC[C@H]1[Si](C)(C)C", "enthalpy_above_the_lowest_of_these_kj_per_mol": 0}

### C18H26N3O2P (±1.4 kJ/mol)

{"isomer": "CC(=O)[C@]1(NC(=O)[C@@H](C)/C=N/c2cccc(N)c2)C[C@@H](P(C)C)C1", "enthalpy_above_the_lowest_of_these_kj_per_mol": 1}
{"isomer": "CC(=O)[C@]1(NC(=O)[C@@H](C)/C=N\\c2cccc(N)c2)C[C@@H](P(C)C)C1", "enthalpy_above_the_lowest_of_these_kj_per_mol": 0}
{"isomer": "CC(=O)[C@]1(NC(=O)[C@@H](C)/C=N\\c2cccc(N)c2)C[C@H](P(C)C)C1", "enthalpy_above_the_lowest_of_these_kj_per_mol": 10}
{"isomer": "CC(=O)[C@]1(NC(=O)[C@@H](C)/C=N/c2cccc(N)c2)C[C@H](P(C)C)C1", "enthalpy_above_the_lowest_of_these_kj_per_mol": 8}

### C6H9NO2S (±0.8 kJ/mol)

{"isomer": "CC#CC/C(=N\\O)[S@@](C)=O", "enthalpy_above_the_lowest_of_these_kj_per_mol": 0}
{"isomer": "CC#CC/C(=N/O)[S@@](C)=O", "enthalpy_above_the_lowest_of_these_kj_per_mol": 1}

### C12H22Br2ClN (±1.1 kJ/mol)

{"isomer": "CC(C)(C)[C@@H]1N[C@](Cl)(C(C)(C)C)CC1(Br)Br", "enthalpy_above_the_lowest_of_these_kj_per_mol": 0}
{"isomer": "CC(C)(C)[C@@H]1N[C@@](Cl)(C(C)(C)C)CC1(Br)Br", "enthalpy_above_the_lowest_of_these_kj_per_mol": 10}

### C10H10FNO2 (±1 kJ/mol)

{"isomer": "C=Cc1ccc(F)c(C)c1O/C=N/O", "enthalpy_above_the_lowest_of_these_kj_per_mol": 1}
{"isomer": "C=Cc1ccc(F)c(C)c1O/C=N\\O", "enthalpy_above_the_lowest_of_these_kj_per_mol": 0}

### C8H12O2 (±0.8 kJ/mol)

{"isomer": "O=C/C=C\\[C@@H](O)C1CCC1", "enthalpy_above_the_lowest_of_these_kj_per_mol": 9}
{"isomer": "O=C/C=C/[C@@H](O)C1CCC1", "enthalpy_above_the_lowest_of_these_kj_per_mol": 0}

### C11H16N2O (±3 kJ/mol)

{"isomer": "CC(=O)Nc1ccnc(C(C)(C)C)c1", "enthalpy_above_the_lowest_of_these_kj_per_mol": 33}
{"isomer": "CCc1cc(C(C)C)cc(C(N)=O)n1", "enthalpy_above_the_lowest_of_these_kj_per_mol": 0}
{"isomer": "CC(=O)Nc1cc(C(C)(C)C)ccn1", "enthalpy_above_the_lowest_of_these_kj_per_mol": 18}
{"isomer": "CC(C)c1cc(C=O)nc(N(C)C)c1", "enthalpy_above_the_lowest_of_these_kj_per_mol": 130}